Distorted molecules: calculated positions (Å), displacements from the relaxed shape (Å), forces (eV/Å, ±0.009) and work on the way back, half of force times distance (eV); atoms in the order of the SMILES, hydrogens last

# COc1cccc(/C=C/B(O)O)c1

atom x y z dx dy dz Fx Fy Fz work
C1 1.547 -3.274 -1.442 0.116 0.053 0.104 -5.096 -6.584 -4.528 0.705
O2 0.106 -3.147 -1.794 0.047 -0.047 0.011 0.520 2.804 0.937 0.049
C3 -0.460 -1.831 -1.176 0.027 0.137 0.110 -14.672 -22.295 -20.248 2.839
C4 -1.919 -1.835 -1.595 -0.078 -0.065 -0.042 4.355 6.262 4.374 0.465
C5 -2.436 -0.659 -1.096 0.042 -0.017 -0.036 -5.977 -0.405 -1.386 0.097
C6 -1.783 0.329 -0.275 0.002 0.033 0.029 -4.067 0.020 -1.832 0.030
C7 -0.560 0.156 -0.042 -0.131 0.049 -0.007 10.215 -4.622 2.039 0.789
C8 0.544 1.006 0.724 0.175 -0.046 -0.028 -13.034 -0.362 -4.949 1.063
C9 -0.034 2.092 1.065 -0.012 -0.142 -0.193 2.611 5.916 4.274 0.848
B10 0.936 3.068 1.902 -0.018 -0.056 -0.175 -2.115 3.022 1.750 0.219
O11 0.459 4.312 2.539 -0.139 -0.022 -0.073 7.471 -4.644 0.221 0.476
O12 2.190 2.784 2.237 -0.042 0.088 -0.047 -0.521 -2.800 -2.048 0.064
C13 0.071 -1.196 -0.471 -0.143 -0.161 0.059 17.003 20.376 17.857 2.329
H14 1.494 -3.230 -0.466 -0.129 0.179 0.009 1.035 -0.500 4.991 0.089
H15 2.067 -2.596 -1.889 0.018 -0.065 0.077 3.252 4.377 -2.454 0.207
H16 1.773 -4.305 -2.021 0.099 -0.038 0.009 -0.128 2.116 2.079 0.037
H17 -2.471 -2.511 -2.061 -0.101 -0.005 0.079 -1.652 -2.958 -2.098 -0.008
H18 -3.730 -0.503 -1.370 -0.201 -0.007 -0.105 4.054 -0.221 1.019 0.460
H19 -2.133 1.242 0.091 0.168 0.078 0.014 -1.696 1.030 -0.026 0.102
H20 1.368 0.671 0.929 -0.028 -0.074 -0.004 8.898 -3.259 1.708 0.007
H21 -1.034 2.458 1.206 0.008 -0.106 0.123 -0.625 -0.687 -1.201 0.040
H22 -0.320 4.641 2.381 -0.011 0.066 -0.047 -6.565 2.341 -1.586 -0.151
H23 2.766 3.277 2.748 0.032 -0.054 -0.052 0.952 1.809 1.401 0.070
H24 1.386 -1.122 -0.321 0.122 0.048 -0.009 -4.218 -0.737 -0.296 0.274

Sum of the work: 11.103 eV. Energy above the relaxed shape: 10.431 eV

# OC/C=C/C=C/C(F)F

atom x y z dx dy dz Fx Fy Fz work
O1 1.169 -1.293 3.566 0.152 -0.052 0.062 -0.085 -0.157 -0.236 0.010
C2 1.042 -1.764 2.232 0.036 -0.012 0.056 -0.053 3.727 -1.521 0.066
C3 -0.001 -0.898 1.335 -0.047 0.112 0.029 0.656 -4.231 5.668 0.170
C4 0.425 -0.430 0.255 0.021 -0.065 0.067 1.329 4.850 -7.744 0.403
C5 -0.600 0.338 -0.730 -0.067 -0.026 -0.083 0.165 -4.220 7.164 0.248
C6 -0.224 0.931 -1.768 -0.037 -0.082 -0.005 0.669 2.529 -5.626 0.102
C7 -1.216 1.655 -2.561 -0.033 -0.097 0.018 -4.280 -0.440 -2.495 -0.070
F8 -0.975 2.908 -2.721 -0.139 -0.158 -0.048 1.807 3.597 0.587 0.424
F9 -1.279 1.319 -4.025 -0.077 0.048 -0.172 0.162 -1.046 2.710 0.264
H10 1.243 -0.341 3.542 0.006 -0.033 0.086 0.105 0.128 -0.020 0.003
H11 2.037 -1.689 1.653 0.031 0.040 -0.082 -1.440 -0.618 0.974 0.075
H12 0.598 -2.699 2.317 -0.107 0.094 0.043 -0.113 -1.943 -0.076 0.087
H13 -1.051 -0.982 1.579 -0.063 0.008 -0.054 -0.007 0.261 0.147 0.003
H14 1.528 -0.308 -0.139 0.086 0.072 -0.010 -2.179 -0.681 1.176 0.124
H15 -1.642 0.331 -0.308 -0.072 -0.041 0.020 1.036 0.153 -0.879 0.049
H16 0.721 1.016 -2.289 -0.113 -0.019 -0.167 0.536 -0.465 0.750 0.088
H17 -2.311 1.715 -2.174 -0.117 0.020 0.006 1.690 -1.445 -0.580 0.115

Sum of the work: 2.161 eV. Energy above the relaxed shape: 2.270 eV